Distorted molecules, calculated positions (bohr) and forces (hartree/bohr, ±0.00018). Atoms in the order of the SMILES, hydrogens last

**C[S@@](=O)CO/C=C/C1CC1**

Energy above the relaxed shape: 0.0404 hartree

atom,x (bohr),y (bohr),z (bohr),Fx (hartree/bohr),Fy (hartree/bohr),Fz (hartree/bohr)
C1,-1.550,1.263,-5.416,-0.0395,-0.0278,-0.0352
S2,0.888,3.154,-4.426,0.0356,0.0268,0.0268
O3,0.197,4.363,-1.928,0.0017,-0.0140,-0.0214
C4,3.206,0.574,-3.723,-0.0189,0.0005,-0.0168
O5,2.056,-1.404,-2.420,0.0028,-0.0088,0.0011
C6,1.577,-0.909,0.084,0.0325,0.0622,0.0078
C7,0.278,-2.362,1.606,0.0088,-0.0472,-0.0641
C8,-0.201,-2.082,4.162,-0.0472,0.0938,0.0334
C9,-0.459,0.774,5.132,-0.0163,-0.1014,0.0485
C10,-2.749,-0.957,4.907,0.0127,-0.0194,0.0543
H11,-0.973,0.064,-7.150,-0.0075,0.0243,0.0255
H12,-3.149,2.590,-5.916,0.0184,-0.0166,0.0027
H13,-2.219,-0.064,-3.981,0.0037,0.0044,0.0020
H14,4.760,1.438,-2.736,0.0042,0.0054,0.0088
H15,3.901,-0.102,-5.568,-0.0060,-0.0010,0.0078
H16,2.424,0.960,0.761,-0.0143,-0.0282,-0.0102
H17,-0.264,-4.146,0.772,-0.0069,-0.0051,-0.0040
H18,0.479,-3.374,5.403,0.0227,-0.0347,0.0356
H19,-0.416,2.069,3.770,0.0108,0.0555,-0.0466
H20,0.240,1.032,7.022,0.0021,0.0102,-0.0014
H21,-3.744,-1.728,6.670,0.0211,0.0140,-0.0266
H22,-4.020,-0.548,3.478,-0.0206,0.0070,-0.0282

**C[Si](C)(C)/C=C/C=C\C(F)F**

Energy above the relaxed shape: 0.0813 hartree

atom,x (bohr),y (bohr),z (bohr),Fx (hartree/bohr),Fy (hartree/bohr),Fz (hartree/bohr)
C1,-0.909,-3.118,2.771,0.0913,-0.0283,0.0014
Si2,1.308,-0.290,3.188,-0.0460,0.0068,-0.0497
C3,0.075,1.781,5.776,0.2201,-0.0913,0.0391
C4,4.625,-1.268,3.451,-0.0135,0.0072,0.0332
C5,0.844,1.619,-0.009,0.0828,0.0428,0.1095
C6,-0.295,0.871,-1.988,-0.0568,-0.0438,-0.0445
C7,-0.552,2.306,-4.262,0.0446,0.0388,0.0624
C8,-1.763,1.832,-6.263,-0.0776,-0.0381,-0.1172
C9,-3.394,-0.593,-6.682,0.0420,0.0084,-0.0108
F10,-2.442,-1.925,-8.752,-0.0074,0.0130,0.0061
F11,-5.822,-0.008,-7.257,0.0104,-0.0046,0.0098
H12,-0.217,-4.405,1.182,-0.0111,0.0192,0.0175
H13,-0.615,-4.252,4.486,-0.0080,-0.0002,-0.0019
H14,-2.749,-2.655,2.545,-0.0591,0.0143,-0.0070
H15,1.291,3.368,5.891,0.0091,0.0222,-0.0005
H16,0.558,0.711,7.614,-0.0145,0.0148,-0.0235
H17,-1.571,2.220,5.690,-0.2027,0.0515,-0.0109
H18,5.775,0.364,3.670,0.0128,0.0165,-0.0021
H19,5.277,-2.341,1.912,0.0068,-0.0161,-0.0175
H20,4.816,-2.254,5.257,0.0028,-0.0070,-0.0042
H21,2.013,3.486,0.080,-0.0239,-0.0280,-0.0118
H22,-1.385,-0.891,-1.798,0.0071,0.0044,-0.0061
H23,0.314,4.142,-4.123,0.0094,0.0044,-0.0024
H24,-1.789,3.074,-8.015,0.0006,-0.0132,0.0291
H25,-3.106,-1.953,-5.152,-0.0192,0.0065,0.0021